Conformers, calculated (isolated molecules, atoms numbered as in the SMILES, hydrogens last, machine-learned potential, ±0.1 kcal/mol):

**N#CC/C(Cc1ccc(Cl)cc1)=N\O**

conformer,shape,ΔE (kcal/mol)
1,C2-C3-C4-C5 29°; C3-C4-C5-C6 64°; C4-C5-C6-C7 65°; C4-N13-O14-H23 178°,0.00
2,C2-C3-C4-C5 33°; C3-C4-C5-C6 64°; C4-C5-C6-C7 -110°; C4-N13-O14-H23 177°,0.01
3,C2-C3-C4-C5 -106°; C3-C4-C5-C6 57°; C4-C5-C6-C7 58°; C4-N13-O14-H23 -179°,1.74

**O=C[C@H]1C[C@H](C(=O)O)C1**

conformer,shape,ΔE (kcal/mol)
1,O1-C2-C3-C4 1°; C4-C5-C6-O7 -82°; C5-C6-O8-H15 -177°,0.00
2,O1-C2-C3-C4 2°; C4-C5-C6-O7 -83°; C5-C6-O8-H15 -177°,0.15
3,O1-C2-C3-C4 -47°; C4-C5-C6-O7 -50°; C5-C6-O8-H15 180°,1.49

17
O=C[C@H]1C[C@H](C(=O)O)C1 conformer 1, 0.00 kcal/mol
O -0.2140 -2.0728 -2.0185
C -1.0561 -1.2319 -1.8130
C -1.2500 -0.5161 -0.5104
C -0.2458 -0.9237 0.5799
C 0.6529 0.2693 0.1442
C 1.2500 1.0617 1.2624
O 0.6918 1.9365 1.8735
O 2.5001 0.6531 1.5589
C -0.5667 0.8827 -0.5667
H -1.7301 -0.9060 -2.6267
H -2.3104 -0.5135 -0.2596
H 0.1896 -1.9141 0.4944
H -0.6555 -0.7657 1.5752
H 1.4274 -0.0635 -0.5417
H 2.7871 1.1820 2.3144
H -0.4034 1.3247 -1.5479
H -1.0670 1.5974 0.0816

17
O=C[C@H]1C[C@H](C(=O)O)C1 conformer 2, 0.15 kcal/mol
O 1.3279 2.8454 0.8437
C 1.4788 2.0753 -0.0749
C 0.9182 0.6917 -0.1141
C 0.0560 0.2261 1.0696
C -0.9669 -0.3603 0.0505
C -0.7226 -1.8256 -0.1389
O 0.0941 -2.3133 -0.8785
O -1.5021 -2.5696 0.6709
C -0.3103 0.4954 -1.0508
H 2.0331 2.3877 -0.9789
H 1.7019 -0.0189 -0.3765
H 0.5012 -0.4667 1.7790
H -0.3584 1.0774 1.6038
H -2.0157 -0.1870 0.2726
H -1.2481 -3.4893 0.5224
H -0.8547 1.4266 -1.1974
H -0.1325 0.0050 -2.0025

17
O=C[C@H]1C[C@H](C(=O)O)C1 conformer 3, 1.49 kcal/mol
O -2.0013 0.1529 1.8601
C -1.9254 1.0763 1.0829
C -0.8797 1.1677 0.0072
C 0.5455 0.8567 0.5404
C 0.3884 -0.6082 0.0711
C 1.5655 -1.1915 -0.6465
O 2.1399 -0.6618 -1.5642
O 1.9306 -2.3939 -0.1606
C -0.7802 -0.1394 -0.8276
H -2.6499 1.9074 1.1428
H -0.9983 2.0921 -0.5527
H 1.2994 1.3716 -0.0504
H 0.7183 1.0111 1.6020
H 0.0500 -1.2574 0.8710
H 2.6884 -2.6798 -0.6873
H -0.4311 0.0725 -1.8353
H -1.6602 -0.7764 -0.8530

**COC(=O)CNC(=O)C(N)N**

conformer,shape,ΔE (kcal/mol)
1,C1-O2-C3-O4 0°; O2-C3-C5-N6 180°; C3-C5-N6-C7 -169°; C5-N6-C7-O8 -1°; N6-C7-C9-N10 -146°,0.00
2,C1-O2-C3-O4 0°; O2-C3-C5-N6 172°; C3-C5-N6-C7 -83°; C5-N6-C7-O8 -11°; N6-C7-C9-N10 -30°; hydrogen bond N6-H···N10 2.16 Å; hydrogen bond N11-H···O8 2.17 Å,0.37
3,C1-O2-C3-O4 -1°; O2-C3-C5-N6 -175°; C3-C5-N6-C7 74°; C5-N6-C7-O8 18°; N6-C7-C9-N10 -19°,0.81
4,C1-O2-C3-O4 0°; O2-C3-C5-N6 180°; C3-C5-N6-C7 179°; C5-N6-C7-O8 2°; N6-C7-C9-N10 -154°,1.22
5,C1-O2-C3-O4 0°; O2-C3-C5-N6 178°; C3-C5-N6-C7 -164°; C5-N6-C7-O8 -2°; N6-C7-C9-N10 101°,1.42